# Computed tautomers (gas phase, 298.15 K, ±1.2 to 3 kJ/mol)

tautomer A: tautomer B, ΔH (A to B) (kJ/mol), ΔG (A to B) (kJ/mol)
- OCC1CNN=N1: OCC1CN=NN1, 2.0, 2.6
- NCC(O)C(O)=Cc1ccc(C(F)(F)F)cc1: NCC(O)C(=O)Cc1ccc(C(F)(F)F)cc1, -18.5, -19.7
- N=CC(O)C(O)Cc1ccc(C(F)(F)F)cc1: NCC(O)C(=O)Cc1ccc(C(F)(F)F)cc1, -28.8, -28.0
- NCC(O)=C(O)Cc1ccc(C(F)(F)F)cc1: NCC(O)C(=O)Cc1ccc(C(F)(F)F)cc1, -34.3, -33.2
- NC=C(O)C(O)Cc1ccc(C(F)(F)F)cc1: NCC(O)C(=O)Cc1ccc(C(F)(F)F)cc1, -33.1, -32.7
- OC1=NCC1Cl: O=C1NCC1Cl, -61.9, -63.3
- OC1=C(Cl)CN1: O=C1NCC1Cl, -124.7, -125.1
- CC(O)=COC(O)C(O)=Cc1ccccc1: CC(=O)COC(=O)C(O)Cc1ccccc1, -132.1, -131.8
- CC(=O)COC(O)C(O)=Cc1ccccc1: CC(=O)COC(=O)C(O)Cc1ccccc1, -93.3, -93.9
- CC(=O)COC(O)=C(O)Cc1ccccc1: CC(=O)COC(=O)C(O)Cc1ccccc1, -99.1, -101.1
- CC(O)=COC(O)C(=O)Cc1ccccc1: CC(=O)COC(=O)C(O)Cc1ccccc1, -90.6, -92.3